Enthalpies of isomers of C4H7NO5S, computed (isolated molecules, 298.15 K, machine-learned potential, ±2 kJ/mol)

isomer	relative enthalpy (kJ/mol)
CS(=O)(=O)[C@H](NC=O)C(=O)O	0.0
CC(=O)ON(C(=O)O)[S@](C)=O	174.0
C[S@](=O)C[C@H](C(=O)O)[N+](=O)[O-]	324.1
CS(=O)(=O)CC(=O)C[N+](=O)[O-]	346.5
C[S@](=O)CC(=O)OC[N+](=O)[O-]	359.1
CS(=O)(=O)[C@H](C=O)C[N+](=O)[O-]	362.5